# Reaction energies (computed, isolated molecules, 298.15 K, from a machine-learned potential, ±3 kJ/mol)

reaction	type	ΔH (kJ/mol)	ΔG (kJ/mol)
C=CC=CC(=O)C(F)(F)F + CO -> C=CC=CC(O)(OC)C(F)(F)F	addition of methanol to the carbonyl group	-47.1	8.5
C=CC=CC(=O)C(F)(F)F + O -> C=CC=CC(O)(O)C(F)(F)F	hydration of the carbonyl group	-30.4	19.7
C=CC=CC(=O)C(N)=O + O -> C=CCC(O)C(=O)C(N)=O	addition of water to the C=C bond	-18.3	29.7
C=CC=CC(=O)C(N)=O + C=C -> NC(=O)C(=O)C1C=CCCC1	Diels-Alder reaction with ethylene	-155.9	-96.0
C=CC=CC(=O)C1CO1 + CO -> C=CC=CC(O)(OC)C1CO1	addition of methanol to the carbonyl group	-35.1	20.8
C=CC=CC(=O)C1CO1 + O -> C=CC(O)CC(=O)C1CO1	addition of water to the C=C bond	-25.1	23.7
C=CC=CC(=O)C=C + [H][H] -> C=CCCC(=O)C=C	hydrogenation of the C=C bond	-98.4	-61.9
C=CC=CC(=O)C=C + Br -> C=CC(=O)CC(Br)C=C	addition of hydrogen bromide to the C=C bond	-46.9	-1.9
C=CC=CC(=O)C=O + C=CC=C -> C=CC1CC=CCC1C(=O)C=O	Diels-Alder reaction with 1,3-butadiene	-141.5	-79.9
C=CC=CC(=O)C=O + O -> CC(O)C=CC(=O)C=O	addition of water to the C=C bond	-30.4	16.3
C=CC=CC(=O)CC#N + C=CC=C -> C=CC1CC=CCC1C(=O)CC#N	Diels-Alder reaction with 1,3-butadiene	-143.1	-80.4
C=CC=CC(=O)CC#N + NO -> C=CC=CC(CC#N)=NO + O	oxime formation	-51.6	-43.4